Electron affinities of radicals (computed, isolated molecules, 298.15 K, ±2 kJ/mol):

radical: anion, electron affinity (kJ/mol)
O=C1[CH]C(CCl)CC=C1: O=C1C=CCC(CCl)[CH-]1, 196.8